Computed geometry and vibrations (isolated molecules, Å, at the energy minimum)

C/N=C(/Cc1ccc(OC)cc1)N(C)C, C12H18N2O

Harmonic vibrations (cm^-1): 22, 42, 60, 86, 105, 151, 157, 198, 231, 238, 250, 262, 280, 287, 311, 352, 371, 395, 416, 425, 457, 521, 546, 617, 650, 691, 712, 750, 788, 824, 842, 861, 918, 948, 987, 999, 1032, 1064, 1083, 1083, 1109, 1125, 1127, 1141, 1173, 1183, 1183, 1195, 1213, 1223, 1235, 1271, 1284, 1315, 1336, 1354, 1378, 1430, 1446, 1453, 1473, 1479, 1480, 1491, 1504, 1506, 1510, 1513, 1514, 1518, 1531, 1553, 1628, 1664, 1694, 2987, 2996, 3008, 3019, 3062, 3074, 3075, 3085, 3086, 3110, 3113, 3133, 3155, 3165, 3168, 3175, 3204, 3219
Zero-point energy: 178.8 kcal/mol
Entropy at 298.15 K (vibrations below 60 cm^-1 counted as 60): 520.8 J/(mol K)
Rotational constants (GHz): 1.304, 0.298, 0.289

33
C12H18N2O
H -1.26 2.11 -4.37
H -2.43 -2.03 1.73
H -0.82 -2.64 1.31
H 1.51 -2.96 3.95
C 0.82 -2.67 3.16
H -1.26 1.25 2.77
H 2.22 0.60 1.68
H -1.60 -1.43 0.28
C 0.54 -0.60 2.08
H 1.18 -1.22 -2.82
H 1.58 -1.30 -0.37
C 0.89 0.70 -0.02
C -0.27 1.87 -4.76
O 0.26 0.72 -4.14
C 0.38 1.84 -0.63
C 0.96 -0.37 -2.19
C -1.46 -1.76 1.31
C -1.64 0.52 2.06
H -2.67 0.28 2.35
H -0.35 1.63 -5.82
C 1.18 -0.40 -0.83
H 0.39 2.73 -4.63
H -0.24 2.80 -2.44
H -1.66 0.97 1.06
C 0.16 1.90 -2.01
H -0.17 -2.51 3.60
N 1.35 -1.50 2.50
C 1.15 0.64 1.47
N -0.86 -0.70 2.12
H 0.76 1.54 1.94
H 0.15 2.71 -0.03
C 0.45 0.79 -2.79
H 0.76 -3.52 2.47

CN1CO[C@H](NN)C[C@H]1NO, C5H14N4O2

Harmonic vibrations (cm^-1): 76, 98, 115, 140, 199, 205, 216, 232, 288, 309, 345, 370, 406, 443, 524, 536, 573, 619, 728, 809, 830, 866, 912, 946, 972, 1003, 1018, 1034, 1068, 1080, 1099, 1120, 1158, 1166, 1206, 1245, 1266, 1284, 1300, 1332, 1340, 1347, 1359, 1378, 1410, 1419, 1431, 1464, 1476, 1497, 1504, 1516, 1521, 1527, 1666, 2997, 3024, 3046, 3050, 3057, 3085, 3098, 3125, 3132, 3451, 3476, 3516, 3594, 3836
Zero-point energy: 137.9 kcal/mol
Entropy at 298.15 K (vibrations below 60 cm^-1 counted as 60): 436.1 J/(mol K)
Rotational constants (GHz): 1.856, 0.726, 0.624

25
C5H14N4O2
H -0.74 -1.09 3.33
C 0.64 1.99 1.35
H 0.09 0.46 -2.84
H 1.86 -0.90 -3.12
H -0.09 2.52 1.97
H -2.08 -0.25 -0.83
H 2.34 0.09 1.00
H 1.63 2.18 1.76
C -1.12 0.18 -0.54
C 1.34 -0.23 0.72
H 0.61 2.39 0.34
H -0.04 -1.67 -0.90
C 0.01 -0.61 -1.17
O 1.26 -0.09 -0.70
N -0.05 -0.51 -2.59
H -2.22 -1.35 1.17
O -1.59 -0.92 2.94
N 0.37 0.56 1.43
H -1.09 1.20 -0.92
N -1.32 -1.07 1.54
C -0.99 0.23 0.99
H -1.65 1.00 1.40
H 0.71 -1.48 -4.14
N 0.95 -1.35 -3.17
H 1.19 -1.28 0.98

C=C[C@H]1CC[C@@H](c2ccccc2)C[C@H]1C=C, C16H20

Harmonic vibrations (cm^-1): 30, 49, 57, 66, 85, 124, 169, 234, 239, 248, 297, 307, 324, 363, 402, 410, 411, 478, 504, 543, 612, 628, 658, 670, 711, 716, 772, 803, 820, 857, 874, 893, 921, 929, 934, 938, 959, 986, 987, 1002, 1004, 1019, 1020, 1023, 1041, 1052, 1069, 1097, 1102, 1134, 1137, 1170, 1178, 1184, 1200, 1228, 1242, 1266, 1282, 1305, 1316, 1321, 1322, 1334, 1342, 1354, 1355, 1372, 1379, 1383, 1406, 1465, 1469, 1487, 1489, 1492, 1503, 1533, 1631, 1653, 1688, 1690, 3005, 3007, 3018, 3030, 3035, 3039, 3075, 3077, 3082, 3137, 3138, 3148, 3149, 3168, 3170, 3185, 3193, 3206, 3231, 3232
Zero-point energy: 198.8 kcal/mol
Entropy at 298.15 K (vibrations below 60 cm^-1 counted as 60): 512.9 J/(mol K)
Rotational constants (GHz): 1.013, 0.277, 0.257

36
C16H20
H 3.06 1.34 -0.37
H 2.89 1.79 3.44
C -4.44 1.11 -1.68
C -0.74 -0.64 -0.32
C -0.73 -0.88 1.19
H 0.57 -1.67 2.73
H 3.69 0.17 3.04
H -1.58 -1.52 1.46
H 0.40 1.19 -0.31
H 2.70 -1.28 1.48
C -2.03 -0.03 -0.80
C 0.57 -1.52 1.65
C -3.63 1.80 -0.79
H -4.67 -0.69 -2.83
H -3.92 2.77 -0.43
H -1.81 1.79 0.34
C -2.43 1.23 -0.35
C -2.85 -0.71 -1.69
H -2.55 -1.68 -2.05
H 4.76 0.46 -1.86
C 0.48 0.19 -0.73
C 1.80 -0.70 1.25
H 3.88 -1.16 -1.94
H -0.89 0.07 1.70
H 1.84 -1.46 -0.75
H 0.66 -2.51 1.19
C 1.89 0.58 2.03
H 0.49 0.31 -1.82
C -4.05 -0.15 -2.14
C 2.87 0.86 2.88
H -0.64 -1.62 -0.81
H -5.37 1.54 -2.02
C 3.92 -0.15 -1.56
C 2.98 0.32 -0.74
C 1.79 -0.47 -0.28
H 1.09 1.30 1.90

C=C[C@H]1CC[C@@H](c2ccccc2)C[C@@H]1C=C, C16H20

Harmonic vibrations (cm^-1): 31, 44, 72, 77, 109, 132, 219, 222, 226, 266, 291, 335, 352, 397, 413, 421, 463, 474, 508, 536, 569, 627, 637, 687, 700, 716, 742, 795, 819, 860, 865, 905, 929, 934, 935, 937, 963, 983, 990, 1004, 1016, 1019, 1022, 1028, 1049, 1056, 1075, 1087, 1106, 1120, 1148, 1156, 1173, 1196, 1207, 1210, 1233, 1247, 1280, 1313, 1316, 1321, 1325, 1333, 1345, 1362, 1366, 1377, 1381, 1391, 1406, 1459, 1463, 1480, 1490, 1497, 1504, 1535, 1629, 1652, 1689, 1691, 2969, 3008, 3018, 3024, 3029, 3044, 3073, 3077, 3089, 3121, 3142, 3149, 3160, 3173, 3181, 3191, 3202, 3208, 3232, 3239
Zero-point energy: 199.1 kcal/mol
Entropy at 298.15 K (vibrations below 60 cm^-1 counted as 60): 503.0 J/(mol K)
Rotational constants (GHz): 0.811, 0.349, 0.320

36
C16H20
C 2.27 2.76 -0.98
C -0.93 -0.93 -1.16
H -2.43 0.41 3.34
C 1.36 2.13 -1.72
C -1.40 -0.52 1.71
C -2.23 2.18 -2.19
H -0.80 -1.40 -2.14
C -0.53 0.55 -1.31
H 0.69 -2.32 4.40
H -1.27 0.74 -3.37
C 0.10 -1.81 3.65
C -1.65 -0.28 3.06
H -2.35 2.63 -1.22
C 1.38 -1.55 -0.50
H 1.62 0.38 0.43
H 2.85 0.01 -0.78
H 2.47 3.81 -1.13
H 1.15 0.21 -2.58
H 1.12 -2.74 2.02
H -0.35 -2.77 -0.28
C -0.90 -0.92 4.04
H 0.83 2.70 -2.47
C -0.10 -1.72 -0.15
H 1.56 -2.00 -1.49
H 2.01 -2.08 0.20
H -2.00 -0.99 -0.93
C 0.98 0.68 -1.60
C 1.78 -0.08 -0.55
H 2.84 2.26 -0.21
H -1.09 -0.73 5.08
H -2.83 2.57 -3.00
C -0.39 -1.39 1.30
C 0.35 -2.04 2.30
H -2.01 -0.01 0.97
C -1.37 1.17 -2.38
H -0.72 1.08 -0.37

COC(=O)OC[S@](C)=O, C4H8O4S

Harmonic vibrations (cm^-1): 47, 55, 62, 136, 164, 210, 221, 253, 282, 338, 350, 400, 566, 680, 697, 771, 803, 886, 940, 952, 1024, 1032, 1114, 1163, 1191, 1228, 1267, 1304, 1329, 1357, 1457, 1461, 1475, 1488, 1500, 1510, 1820, 3044, 3072, 3088, 3151, 3158, 3162, 3170, 3190
Zero-point energy: 80.9 kcal/mol
Entropy at 298.15 K (vibrations below 60 cm^-1 counted as 60): 428.9 J/(mol K)
Rotational constants (GHz): 3.563, 0.678, 0.631

17
C4H8O4S
C 0.85 -0.81 -3.18
H -1.96 1.23 2.42
H 0.78 -1.86 -2.88
O 0.11 -0.20 3.55
H 1.59 0.59 1.24
C 0.52 0.80 1.16
H 1.90 -0.53 -3.28
H -2.65 -0.41 2.50
C -1.96 0.24 1.97
H -2.22 0.28 0.91
C 0.77 -0.05 -0.99
S -0.32 -0.47 2.16
O 1.71 -0.72 -0.68
H 0.31 -0.63 -4.10
O 0.21 0.02 -2.20
H 0.27 1.77 1.58
O 0.08 0.77 -0.18

COCSc1cc(C(F)(F)F)c(C(F)(F)F)c(O)c1F, C10H7F7O2S

Harmonic vibrations (cm^-1): 20, 26, 52, 62, 90, 100, 125, 134, 151, 174, 194, 203, 218, 234, 257, 281, 300, 330, 342, 360, 373, 404, 420, 465, 469, 474, 526, 546, 557, 564, 615, 640, 684, 686, 704, 715, 757, 784, 811, 902, 931, 947, 982, 984, 1135, 1145, 1184, 1185, 1185, 1205, 1214, 1220, 1230, 1277, 1299, 1316, 1336, 1344, 1348, 1377, 1468, 1484, 1486, 1500, 1518, 1539, 1627, 1661, 3015, 3024, 3086, 3127, 3160, 3256, 3809
Zero-point energy: 106.3 kcal/mol
Entropy at 298.15 K (vibrations below 60 cm^-1 counted as 60): 589.9 J/(mol K)
Rotational constants (GHz): 0.441, 0.225, 0.162

27
C10H7F7O2S
C 1.41 1.57 -2.36
C -0.21 1.03 2.46
H 1.67 1.89 -3.37
C -0.19 -0.29 -1.08
C 3.62 0.85 -2.08
H 0.69 2.26 -1.93
F -2.17 -2.50 2.89
F -3.71 -1.13 2.25
H -2.78 -2.96 -0.69
H 4.44 0.94 -1.37
F -1.44 -2.03 -2.07
H 0.85 1.18 0.08
C -1.58 -0.84 1.33
F -2.19 -0.48 3.61
H 3.39 -0.21 -2.23
C 0.08 0.43 0.09
C -1.83 -1.58 0.17
C -0.60 0.17 1.27
F -1.22 1.78 2.89
S 0.58 -0.03 -2.64
O -2.74 -2.57 0.18
F 0.78 1.88 2.13
C -1.14 -1.29 -0.99
H 3.91 1.30 -3.03
O 2.52 1.54 -1.52
C -2.41 -1.23 2.54
F 0.25 0.30 3.48